Computed electron affinities of radicals (gas phase, 298.15 K, ±0.02 eV)

radical: anion, electron affinity (eV)
- CS(=O)(=O)[C]1CCCC1C=O: CS(=O)(=O)[C-]1CCCC1C=O, 2.205
- CS(=O)(=O)C1CCC[C]1C=O: CS(=O)(=O)C1CCC[C-]1C=O, 2.431
- [CH2]S(=O)(=O)C1CCCC1C=O: [CH2-]S(=O)(=O)C1CCCC1C=O, 2.555